**Vibrations (computed, isolated molecules, harmonic)**

**OB(O)OB(O)C[C@H]1C[C@@H](Cl)[C@H](F)CS[C@H]1F, C7H13B2ClF2O4S**

Vibrational wavenumbers, cm⁻¹: 15, 48, 62, 64, 84, 95, 114, 120, 153, 202, 211, 218, 261, 278, 304, 322, 346, 353, 362, 413, 434, 445, 493, 503, 524, 539, 557, 571, 614, 662, 671, 733, 760, 782, 795, 831, 860, 877, 909, 959, 1005, 1024, 1028, 1055, 1073, 1081, 1090, 1105, 1121, 1143, 1185, 1212, 1224, 1262, 1269, 1279, 1298, 1313, 1336, 1364, 1367, 1384, 1396, 1402, 1408, 1414, 1442, 1454, 1470, 1482, 1485, 3014, 3048, 3048, 3054, 3056, 3065, 3087, 3114, 3123, 3123, 3847, 3882, 3893
Zero-point energy: 592.6 kJ/mol
Entropy at 298.15 K (vibrations below 60 cm^-1 counted as 60): 569.0 J/(mol K)
Rotational constants (GHz): 0.542, 0.258, 0.228

**N[C@H]1C[C@H](Cc2ccccc2)[C@H]2CCCCN[C@]12NO, C16H25N3O**

Vibrational wavenumbers, cm⁻¹: 26, 35, 43, 71, 101, 113, 157, 177, 192, 220, 247, 257, 285, 289, 312, 327, 352, 362, 375, 411, 412, 446, 468, 494, 511, 514, 575, 590, 629, 642, 654, 667, 711, 738, 759, 799, 807, 825, 853, 858, 866, 884, 893, 911, 929, 944, 957, 976, 986, 988, 1004, 1011, 1018, 1021, 1049, 1050, 1080, 1085, 1088, 1103, 1109, 1114, 1126, 1155, 1167, 1173, 1188, 1198, 1211, 1233, 1235, 1248, 1266, 1272, 1279, 1287, 1323, 1326, 1337, 1340, 1350, 1354, 1362, 1376, 1377, 1385, 1394, 1401, 1405, 1410, 1426, 1484, 1487, 1489, 1491, 1496, 1503, 1507, 1517, 1533, 1579, 1632, 1646, 1654, 2994, 3006, 3014, 3015, 3017, 3020, 3022, 3047, 3053, 3056, 3062, 3067, 3071, 3080, 3109, 3165, 3167, 3184, 3193, 3206, 3489, 3516, 3518, 3573, 3608
Zero-point energy: 1054.2 kJ/mol
Entropy at 298.15 K (vibrations below 60 cm^-1 counted as 60): 565.1 J/(mol K)
Rotational constants (GHz): 0.656, 0.187, 0.165

**N[C@H]1C[C@H](Cc2ccccc2)[C@@H]2CCCCN[C@@]12NO, C16H25N3O**

Vibrational wavenumbers, cm⁻¹: 27, 41, 51, 67, 102, 117, 138, 143, 166, 206, 220, 254, 277, 287, 313, 330, 344, 352, 366, 394, 412, 418, 451, 475, 499, 526, 534, 558, 595, 629, 693, 710, 725, 741, 752, 766, 822, 829, 839, 856, 860, 868, 886, 896, 926, 942, 956, 966, 986, 988, 997, 1002, 1010, 1018, 1036, 1050, 1070, 1088, 1092, 1102, 1114, 1124, 1141, 1157, 1167, 1171, 1188, 1198, 1207, 1224, 1235, 1246, 1253, 1269, 1291, 1298, 1311, 1326, 1332, 1336, 1341, 1346, 1357, 1362, 1381, 1384, 1386, 1393, 1401, 1407, 1416, 1474, 1480, 1486, 1489, 1500, 1503, 1509, 1515, 1532, 1532, 1629, 1631, 1653, 2938, 3003, 3026, 3034, 3042, 3044, 3046, 3060, 3060, 3075, 3078, 3084, 3092, 3096, 3107, 3164, 3167, 3183, 3192, 3205, 3491, 3501, 3507, 3595, 3838
Zero-point energy: 1053.2 kJ/mol
Entropy at 298.15 K (vibrations below 60 cm^-1 counted as 60): 572.4 J/(mol K)
Rotational constants (GHz): 0.684, 0.192, 0.179

**C[C@H]1CCC[C@H]([C@H](C)SB(O)O)C1, C9H19BO2S**

Vibrational wavenumbers, cm⁻¹: 33, 50, 63, 88, 135, 159, 175, 202, 217, 249, 285, 288, 334, 359, 386, 406, 431, 461, 470, 474, 509, 549, 609, 634, 662, 673, 778, 820, 853, 889, 916, 935, 973, 992, 999, 1004, 1023, 1033, 1061, 1067, 1077, 1101, 1112, 1146, 1179, 1192, 1221, 1267, 1280, 1297, 1307, 1316, 1332, 1351, 1364, 1372, 1381, 1392, 1402, 1404, 1409, 1418, 1418, 1486, 1486, 1492, 1497, 1505, 1506, 1510, 1515, 2998, 3014, 3017, 3023, 3029, 3031, 3032, 3036, 3063, 3067, 3075, 3080, 3082, 3104, 3111, 3113, 3134, 3849, 3887
Zero-point energy: 740.1 kJ/mol
Entropy at 298.15 K (vibrations below 60 cm^-1 counted as 60): 502.4 J/(mol K)
Rotational constants (GHz): 1.375, 0.334, 0.330

**CP(C)[C@H]1CO[C@H](NS(=O)(=O)C2(N)CC2)C[C@@H]1C(F)F, C11H21F2N2O3PS**

Vibrational wavenumbers, cm⁻¹: 22, 36, 42, 52, 79, 80, 98, 124, 129, 161, 177, 190, 204, 219, 220, 245, 260, 271, 281, 288, 302, 324, 340, 355, 400, 408, 447, 456, 472, 487, 491, 516, 523, 559, 587, 602, 628, 679, 686, 728, 778, 790, 826, 831, 862, 868, 882, 907, 917, 924, 935, 961, 964, 999, 1030, 1032, 1063, 1070, 1080, 1095, 1107, 1116, 1126, 1156, 1162, 1175, 1195, 1201, 1202, 1247, 1261, 1269, 1297, 1302, 1314, 1325, 1332, 1344, 1362, 1366, 1372, 1386, 1388, 1402, 1418, 1441, 1451, 1467, 1473, 1475, 1483, 1485, 1488, 1501, 1508, 1656, 2992, 3005, 3017, 3029, 3031, 3035, 3041, 3086, 3116, 3118, 3122, 3129, 3136, 3138, 3156, 3161, 3253, 3264, 3503, 3582, 3598
Zero-point energy: 877.8 kJ/mol
Entropy at 298.15 K (vibrations below 60 cm^-1 counted as 60): 638.0 J/(mol K)
Rotational constants (GHz): 0.489, 0.158, 0.132